Conformers (calculated, isolated molecules, atoms numbered as in the SMILES, hydrogens last, machine-learned potential, ±0.4 kJ/mol):

C[C@@H]1C=CCC[C@H]1[C@@H]1CO1

conformer: shape; relative energy (kJ/mol)
1: C6-C7-C8-C9 -85°; 0.00
2: C6-C7-C8-C9 -91°; 3.09
3: C6-C7-C8-C9 132°; 6.23
4: C6-C7-C8-C9 170°; 11.50

C[C@@H]1C=CCC[C@H]1[C@H]1CO1

1: C6-C7-C8-C9 -139°; 0.00
2: C6-C7-C8-C9 -138°; 3.50
3: C6-C7-C8-C9 103°; 4.61
4: C6-C7-C8-C9 -11°; 6.39